A distorted molecule: calculated forces (eV/Å, ±0.009) and positions (Å); atoms in the order of the SMILES, hydrogens last

# C=C[C@@H](CCl)N/C=C\CC(=O)O

Energy above the relaxed shape: 3.659 eV

atom,Fx (eV/Å),Fy (eV/Å),Fz (eV/Å),x (Å),y (Å),z (Å)
C1,2.221,4.868,4.821,0.397,-1.182,3.554
C2,-1.937,1.357,-4.292,0.111,-0.380,2.600
C3,3.756,-3.105,4.694,-0.423,-0.903,1.229
C4,-9.003,2.843,-4.041,-1.743,-0.636,1.011
Cl5,0.331,-0.118,0.313,-2.960,-1.390,2.101
N6,3.037,-1.226,-5.524,0.343,-0.349,0.257
C7,0.781,6.085,3.810,0.386,-1.083,-1.060
C8,2.037,1.415,-3.212,0.785,-0.468,-2.146
C9,-4.323,-1.204,8.638,1.513,0.915,-2.403
C10,-2.598,3.700,0.493,0.469,1.947,-2.011
O11,1.293,-1.783,-3.185,0.104,2.333,-0.875
O12,0.180,-1.221,1.796,-0.114,2.617,-3.175
H13,-0.565,-1.295,-1.591,0.773,-0.652,4.521
H14,-0.697,-4.496,-0.132,0.191,-2.139,3.639
H15,0.538,-0.320,0.771,0.128,0.714,2.540
H16,0.117,0.877,-0.615,-0.287,-2.020,1.340
H17,1.959,0.712,2.908,-2.234,-0.965,-0.117
H18,0.870,-2.025,0.191,-2.029,0.508,1.013
H19,-0.380,-0.316,0.224,0.448,0.659,0.161
H20,-1.564,-3.491,0.038,-0.079,-1.963,-1.070
H21,-0.257,-0.818,-0.184,0.722,-0.945,-3.100
H22,2.241,0.722,-6.220,1.889,1.151,-3.246
H23,0.385,-0.286,0.016,2.249,1.080,-1.619
H24,1.579,-0.874,0.283,-0.946,3.123,-2.947

Bond to hydrogen, length, relaxed length, force on H away from its neighbour:
C1–H13 1.165 1.081 -2.092
C1–H14 0.983 1.081 4.514
C2–H15 1.096 1.085 -0.353
C3–H16 1.131 1.091 -0.913
C4–H17 1.273 1.087 -3.515
C4–H18 1.179 1.087 -2.175
N6–H19 1.018 1.013 -0.373
C7–H20 0.995 1.084 3.817
C8–H21 1.068 1.078 0.545
C9–H22 0.953 1.086 6.567
C9–H23 1.088 1.092 0.229
O12–H24 1.000 0.965 -1.691